Relaxed molecules, calculated positions (Å). Atoms in the order of the SMILES, hydrogens last

## Brc1ccc(-c2ccco2)[nH]1

atom x y z
Br1 3.691 2.357 0.856
C2 2.234 1.629 -0.045
C3 1.817 1.795 -1.340
C4 0.647 1.006 -1.491
C5 0.399 0.389 -0.283
C6 -0.644 -0.513 0.133
C7 -1.722 -1.063 -0.491
C8 -2.370 -1.886 0.484
C9 -1.643 -1.776 1.620
O10 -0.582 -0.940 1.428
N11 1.379 0.780 0.593
H12 2.297 2.410 -2.080
H13 0.054 0.900 -2.382
H14 -2.015 -0.900 -1.512
H15 -3.258 -2.478 0.353
H16 -1.732 -2.200 2.603
H17 1.446 0.489 1.552

## C[Si](C)(C)/C=C/[C@@H](C=O)B(O)O

atom x y z
C1 0.709 1.965 -1.479
Si2 -0.554 1.810 -0.113
C3 -0.017 2.805 1.374
C4 -2.216 2.429 -0.701
C5 -0.708 0.020 0.384
C6 0.016 -0.966 -0.160
C7 -0.044 -2.423 0.259
C8 -0.198 -3.257 -0.980
O9 0.703 -3.444 -1.771
B10 1.320 -2.741 1.023
O11 2.447 -3.100 0.364
O12 1.327 -2.595 2.374
H13 0.813 3.009 -1.779
H14 0.416 1.395 -2.361
H15 1.691 1.613 -1.159
H16 0.083 3.861 1.121
H17 0.945 2.457 1.752
H18 -0.743 2.724 2.184
H19 -2.168 3.486 -0.963
H20 -2.974 2.313 0.075
H21 -2.550 1.878 -1.580
H22 -1.403 -0.257 1.175
H23 0.732 -0.752 -0.949
H24 -0.900 -2.564 0.919
H25 -1.193 -3.690 -1.175
H26 2.267 -3.218 -0.579
H27 2.197 -2.759 2.744

## CP(C)C1=C[C@@H]1C=O

atom x y z
C1 -1.831 -0.413 1.577
P2 -0.293 0.567 1.378
C3 0.975 -0.757 1.488
C4 -0.312 0.772 -0.392
C5 -0.865 0.958 -1.549
C6 0.626 1.148 -1.545
C7 1.485 0.075 -2.090
O8 2.588 0.243 -2.553
H9 -1.907 -0.740 2.614
H10 -1.847 -1.283 0.923
H11 -2.691 0.218 1.360
H12 0.718 -1.625 0.882
H13 1.935 -0.362 1.162
H14 1.071 -1.061 2.530
H15 -1.743 1.049 -2.158
H16 1.057 2.143 -1.592
H17 1.033 -0.936 -2.037

## C=CC[C@@H](C=C)S/C=C/c1ccc(C#N)cc1

atom x y z
C1 2.264 2.920 -0.369
C2 2.331 2.431 -1.605
C3 2.190 0.981 -1.941
C4 1.079 0.703 -2.951
C5 0.973 -0.726 -3.391
C6 1.627 -1.754 -2.850
S7 -0.556 1.277 -2.357
C8 -0.713 0.284 -0.937
C9 -1.369 0.690 0.161
C10 -1.613 -0.135 1.343
C11 -2.072 0.483 2.513
C12 -2.292 -0.243 3.672
C13 -2.057 -1.619 3.680
C14 -2.283 -2.379 4.873
N15 -2.465 -2.994 5.838
C16 -1.611 -2.255 2.518
C17 -1.400 -1.520 1.365
H18 2.079 2.272 0.478
H19 2.385 3.975 -0.173
H20 2.507 3.108 -2.436
H21 2.009 0.413 -1.027
H22 3.124 0.610 -2.373
H23 1.229 1.331 -3.835
H24 0.273 -0.904 -4.198
H25 1.477 -2.757 -3.223
H26 2.331 -1.627 -2.039
H27 -0.283 -0.709 -1.010
H28 -1.740 1.709 0.203
H29 -2.252 1.550 2.509
H30 -2.644 0.245 4.569
H31 -1.445 -3.323 2.525
H32 -1.080 -2.033 0.468

## FC(F)(F)O[C@H]1C=C[C@H](S)C=C1

atom x y z
F1 1.320 -2.730 1.671
C2 1.470 -2.635 0.341
F3 1.396 -3.850 -0.171
F4 2.711 -2.170 0.138
O5 0.536 -1.874 -0.229
C6 0.489 -0.490 0.240
C7 0.747 0.396 -0.932
C8 -0.099 1.350 -1.321
C9 -1.384 1.637 -0.620
S10 -1.422 3.368 -0.018
C11 -1.684 0.686 0.488
C12 -0.840 -0.269 0.881
H13 1.283 -0.371 0.979
H14 1.673 0.228 -1.466
H15 0.140 1.976 -2.170
H16 -2.205 1.630 -1.342
H17 -0.403 3.227 0.839
H18 -2.631 0.817 0.995
H19 -1.096 -0.930 1.697

## C=C[C@@H](CO)OC/C=C\C(N)=O

atom x y z
C1 2.707 0.083 0.451
C2 1.902 -0.609 1.256
C3 0.540 -1.080 0.859
C4 0.348 -2.561 1.115
O5 -0.962 -2.974 0.790
O6 -0.465 -0.429 1.648
C7 -0.775 0.874 1.162
C8 -1.798 0.759 0.071
C9 -1.698 1.119 -1.213
C10 -0.508 1.732 -1.862
N11 -0.700 2.032 -3.175
O12 0.556 1.952 -1.307
H13 2.396 0.360 -0.547
H14 3.683 0.409 0.780
H15 2.209 -0.846 2.269
H16 0.359 -0.871 -0.201
H17 1.035 -3.132 0.492
H18 0.577 -2.771 2.165
H19 -1.544 -2.347 1.228
H20 0.121 1.389 0.827
H21 -1.207 1.415 2.004
H22 -2.729 0.295 0.380
H23 -2.550 0.940 -1.858
H24 -1.558 1.828 -3.649
H25 0.064 2.432 -3.686

## C=C[C@@H](Br)O/C=C\CF

atom x y z
C1 1.785 2.676 0.568
C2 1.372 1.794 -0.337
C3 -0.031 1.326 -0.397
Br4 -0.864 2.049 -2.056
O5 -0.055 -0.059 -0.415
C6 -1.289 -0.629 -0.240
C7 -1.419 -1.912 0.086
C8 -0.275 -2.831 0.325
F9 -0.369 -3.366 1.608
H10 1.105 3.090 1.302
H11 2.811 3.012 0.595
H12 2.040 1.375 -1.077
H13 -0.649 1.736 0.399
H14 -2.132 0.025 -0.421
H15 -2.420 -2.306 0.183
H16 0.675 -2.308 0.247
H17 -0.288 -3.672 -0.368

## Fc1ccc(/C=C/c2cccc(F)c2)cc1

atom x y z
F1 -4.549 -0.622 -3.882
C2 -3.471 -0.462 -3.099
C3 -3.603 -0.655 -1.733
C4 -2.488 -0.492 -0.927
C5 -1.246 -0.138 -1.469
C6 -0.040 0.047 -0.660
C7 0.040 -0.048 0.678
C8 1.245 0.136 1.487
C9 1.148 -0.008 2.875
C10 2.259 0.156 3.693
C11 3.497 0.466 3.145
C12 3.578 0.603 1.769
F13 4.769 0.903 1.223
C14 2.493 0.446 0.933
C15 -1.160 0.045 -2.852
C16 -2.267 -0.114 -3.678
H17 -4.562 -0.930 -1.323
H18 -2.592 -0.648 0.138
H19 0.853 0.284 -1.227
H20 -0.853 -0.279 1.246
H21 0.189 -0.248 3.313
H22 2.162 0.041 4.763
H23 4.379 0.599 3.753
H24 2.634 0.571 -0.130
H25 -0.209 0.318 -3.291
H26 -2.203 0.028 -4.746